**Computed proton affinities of COC(=O)C(CO)CC(C)=O (gas phase, 298.15 K, from a machine-learned potential, ±0.5 kcal/mol)**

{"ion_formed": "COC(=O)C(CO)CC(C)=[OH+]", "atom": "O", "proton_affinity_kcal_per_mol": 216.1}
{"ion_formed": "COC(=O)C(C[OH2+])CC(C)=O", "atom": "O", "proton_affinity_kcal_per_mol": 215.1}
{"ion_formed": "COC(=[OH+])C(CO)CC(C)=O", "atom": "O", "proton_affinity_kcal_per_mol": 212.0}